Computed positions (Å), a relaxed molecule. Atoms in the order of the SMILES, hydrogens last

21
C8H12O
C -1.407 -0.187 -1.437
C -0.919 -0.819 -0.367
C 0.083 -0.208 0.576
C 1.136 -1.221 0.932
C 1.000 -2.090 2.097
O 1.885 -0.964 2.121
C 0.711 1.046 -0.024
C -0.357 1.940 -0.640
C -1.048 1.227 -1.796
H -2.106 -0.706 -2.082
H -1.245 -1.831 -0.151
H -0.422 0.059 1.512
H 1.742 -1.574 0.102
H 1.491 -3.055 2.114
H 0.124 -1.991 2.725
H 1.422 0.747 -0.802
H 1.278 1.573 0.744
H 0.078 2.881 -0.981
H -1.097 2.188 0.126
H -0.397 1.221 -2.676
H -1.950 1.765 -2.093

Bonds of each atom but hydrogen, with their lengths:
C1: C2 1.335, C9 1.502, H10 1.084
C2: C1 1.335, C3 1.506, H11 1.085
C3: C2 1.506, C4 1.504, C7 1.525, H12 1.097
C4: C3 1.504, C5 1.460, O6 1.429, H13 1.087
C5: C4 1.460, O6 1.432, H14 1.083, H15 1.082
O6: C4 1.429, C5 1.432
C7: C3 1.525, C8 1.523, H16 1.096, H17 1.090
C8: C7 1.523, C9 1.524, H18 1.091, H19 1.094
C9: C1 1.502, C8 1.524, H20 1.095, H21 1.091

Double bond: C1=C2

C3 [C@@H]: H12, C4, C7 clockwise seen from C2

SMILES: C1=C[C@@H]([C@@H]2CO2)CCC1